## Calculated binding of pairs of molecules (gas phase, best geometry found, against the relaxed molecules far apart, from a machine-learned potential, ±0.4 kJ/mol)

pair: binding energy (kJ/mol), closest contact
- O/N=C/CCCl with C=O: 23.5, H···O 1.91 Å
- CC/C=C/S with N#Cc1ccccc1: 26.5, H···N 2.61 Å